## Reaction energies (calculated, isolated molecules, 298.15 K, machine-learned potential, ±0.6 kcal/mol)

reaction,heat of reaction (kcal/mol)
CSNC(=O)N[Si](C)(C)C + water (O) -> CSN + C[Si](C)(C)NC(=O)O,3.9